Proton affinities, calculated (isolated molecules, 298.15 K, from a machine-learned potential, ±0.03 eV)

CCC(C=O)NC(=O)c1ccccc1:

| ion formed | atom | proton affinity (eV) |
| --- | --- | --- |
| CCC(C=O)NC(=[OH+])c1ccccc1 | O | 9.425 |

CCC(CC)NC(=O)c1ccccc1:

| ion formed | atom | proton affinity (eV) |
| --- | --- | --- |
| CCC(CC)NC(=[OH+])c1ccccc1 | O | 9.640 |